# Computed conformers (gas phase, atoms numbered as in the SMILES, hydrogens last, machine-learned potential, ±0.4 kJ/mol)

## CO[C@@]12CCN[C@]1(N(C)c1cccc3ccccc13)CCCS2

conformer	shape	relative energy (kJ/mol)
1	C1-O2-C3-C4 52°; N6-C7-N8-C9 -55°; C7-N8-C10-C11 63°	0.00
2	C1-O2-C3-C4 53°; N6-C7-N8-C9 54°; C7-N8-C10-C11 59°	0.51
3	C1-O2-C3-C4 49°; N6-C7-N8-C9 -61°; C7-N8-C10-C11 -62°	3.32
4	C1-O2-C3-C4 57°; N6-C7-N8-C9 -170°; C7-N8-C10-C11 94°	6.36
5	C1-O2-C3-C4 61°; N6-C7-N8-C9 -164°; C7-N8-C10-C11 -53°	16.84

## CO[C@@]12CCNC[C@@H]1CC[C@H]2P(C)C

conformer	shape	relative energy (kJ/mol)
1	C1-O2-C3-C4 49°; C10-C11-P12-C13 50°; O2 on C3 axial; C11 on C3 equatorial; C9 on C8 axial	0.00
2	C1-O2-C3-C4 47°; C10-C11-P12-C13 -169°; O2 on C3 axial; C11 on C3 equatorial; C9 on C8 axial	4.73
3	C1-O2-C3-C4 -52°; C10-C11-P12-C13 31°	13.15
4	C1-O2-C3-C4 -62°; C10-C11-P12-C13 -70°	15.38
5	C1-O2-C3-C4 -176°; C10-C11-P12-C13 -70°	17.84

## CO[C@@]12CCNC[C@H]1CC[C@@H]2P(C)C

conformer	shape	relative energy (kJ/mol)
1	C1-O2-C3-C4 55°; C10-C11-P12-C13 63°; O2 on C3 axial; C11 on C3 equatorial; C9 on C8 equatorial	0.00
2	C1-O2-C3-C4 55°; C10-C11-P12-C13 162°; O2 on C3 axial; C11 on C3 equatorial; C9 on C8 equatorial	0.77
3	C1-O2-C3-C4 55°; C10-C11-P12-C13 -47°; O2 on C3 axial; C11 on C3 equatorial; C9 on C8 equatorial	3.79
4	C1-O2-C3-C4 55°; C10-C11-P12-C13 -48°; O2 on C3 axial; C11 on C3 equatorial; C9 on C8 equatorial	6.11

## CO[C@@]12CCNCCC[C@@H]1C[C@@H](F)CC2

conformer	shape	relative energy (kJ/mol)
1	C1-O2-C3-C4 62°; O2 on C3 axial; C4 on C3 equatorial; C9 on C10 axial; F13 on C12 equatorial	0.00
2	C1-O2-C3-C4 -62°; O2 on C3 axial; C4 on C3 equatorial; C9 on C10 axial; F13 on C12 equatorial	15.90
3	C1-O2-C3-C4 48°; O2 on C3 equatorial; C4 on C3 axial; C9 on C10 equatorial; F13 on C12 axial	18.77
4	C1-O2-C3-C4 60°	25.09
5	C1-O2-C3-C4 170°; O2 on C3 equatorial; C4 on C3 axial; C9 on C10 equatorial; F13 on C12 axial	29.99

## CO[C@@]12CCNCCC[C@@H]1C[C@H](F)CC2

conformer	shape	relative energy (kJ/mol)
1	C1-O2-C3-C4 58°; O2 on C3 axial; C4 on C3 equatorial; C9 on C10 axial; F13 on C12 axial	0.00
2	C1-O2-C3-C4 68°; O2 on C3 equatorial; C4 on C3 axial; C9 on C10 equatorial; F13 on C12 equatorial	6.25
3	C1-O2-C3-C4 61°	12.19
4	C1-O2-C3-C4 57°	13.01

## CO[C@@]12CCNCCC[C@H]1C[C@@H](F)CC2

conformer	shape	relative energy (kJ/mol)
1	C1-O2-C3-C4 62°; O2 on C3 axial; C4 on C3 equatorial; C9 on C10 equatorial; F13 on C12 equatorial	0.00
2	C1-O2-C3-C4 -71°; O2 on C3 axial; C4 on C3 equatorial; C9 on C10 equatorial; F13 on C12 equatorial	5.67
3	C1-O2-C3-C4 64°; O2 on C3 axial; C4 on C3 equatorial; C9 on C10 equatorial; F13 on C12 equatorial	10.24
4	C1-O2-C3-C4 64°; O2 on C3 axial; C4 on C3 equatorial; C9 on C10 equatorial; F13 on C12 equatorial	14.83